**Computed enthalpies of isomers (isolated molecules, 298.15 K)**

**C9H16N2O3S (±1 kJ/mol)**

isomer: enthalpy above the lowest of these (kJ/mol)
CS[C@@H]1CC[C@]2(NO)CCO[C@]12C(N)=O: 0.0
CS[C@@H]1CC[C@@]2(NO)CCO[C@@]12C(N)=O: 13.7
CS[C@@H]1CC[C@]2(NO)CCO[C@@]12C(N)=O: 73.8
CS[C@@H]1CC[C@@]2(NO)CCO[C@]12C(N)=O: 83.5

**C5H8O4S (±1.9 kJ/mol)**

O=C(O)CC(=S)OCCO: 0.0
COCOC(=S)CC(=O)O: 36.8
C[S@@](=O)[C@H](CC=O)C(=O)O: 40.7
C=CS(=O)(=O)CCC(=O)O: 42.2
C#CCCCOS(=O)(=O)O: 169.2

**C8H16F3NO2Si (±3 kJ/mol)**

C[Si](C)(C)N1COCC[C@@H]1OC(F)(F)F: 0.0
CN(COC(F)(F)F)C(=O)C[Si](C)(C)C: 1.3
CO/C(C[Si](C)(C)C)=N/COC(F)(F)F: 71.6
CO/C(COC(F)(F)F)=N/C[Si](C)(C)C: 111.9